## Enthalpies of homolysis, calculated (gas phase, 298.15 K, some bonds left out, ±0.5 kcal/mol)

### N#Cc1c[nH]c(O)n1

bond	radicals formed	enthalpy of homolysis (kcal/mol)
C-C	[C]#N + Oc1n[c]c[nH]1	139.0
C-H	N#Cc1[c][nH]c(O)n1 + [H]	122.1
C-O	N#Cc1c[nH][c]n1 + [OH]	120.5
N-H	N#CC1=C[N]C(O)=N1 + [H]	90.0
O-H	N#Cc1c[nH]c([O])n1 + [H]	82.4

### CC(C)C=CCC1CC1

bond	radicals formed	enthalpy of homolysis (kcal/mol)
C-H	CC(C)C=CCC1[CH]C1 + [H]	108.8
C-H	CC(C)[C]=CCC1CC1 + [H]	108.6
C-H	CC(C)C=[C]CC1CC1 + [H]	108.3
C-H	CC(C)C=CC[C]1CC1 + [H]	106.5
C-H	[CH2]C(C)C=CCC1CC1 + [H]	101.9
C-C	C[CH]C + [CH]=CCC1CC1	99.3
C-C	[CH]=CC(C)C + [CH2]C1CC1	98.0
C-C	[CH2]C=CC(C)C + [CH]1CC1	84.0
C-H	CC(C)C=C[CH]C1CC1 + [H]	83.8
C-H	C[C](C)C=CCC1CC1 + [H]	83.2
C-C	[CH3] + C[CH]C=CCC1CC1	74.5

### CC#CCC=[N+]=[N-]

bond	radicals formed	enthalpy of homolysis (kcal/mol)
C-C	[CH3] + [C]#CCC=[N+]=[N-]	125.5
C-C	[C]#CC + [CH2]C=[N+]=[N-]	104.6
C-H	CC#CC[C]=[N+]=[N-] + [H]	95.3
C-H	[CH2]C#CCC=[N+]=[N-] + [H]	91.3
C-H	CC#C[CH]C=[N+]=[N-] + [H]	73.8
C-C	[CH2]C#CC + [CH]=[N+]=[N-]	73.2

### CCC1(C#N)CCNC1

bond	radicals formed	enthalpy of homolysis (kcal/mol)
C-C	CC[C]1CCNC1 + [C]#N	117.8
C-H	[CH2]CC1(C#N)CCNC1 + [H]	101.5
C-H	C[CH]C1(C#N)CCNC1 + [H]	99.7
C-H	CCC1(C#N)[CH]CNC1 + [H]	98.5
N-H	CCC1(C#N)CC[N]C1 + [H]	92.2
C-C	[CH3] + [CH2]C1(C#N)CCNC1	91.2
C-H	CCC1(C#N)C[CH]NC1 + [H]	91.1
C-C	[CH2]C + N#C[C]1CCNC1	78.9

### COCC(C)(C)SC

bond	radicals formed	enthalpy of homolysis (kcal/mol)
C-H	[CH2]C(C)(COC)SC + [H]	101.7
C-H	[CH2]OCC(C)(C)SC + [H]	96.2
C-H	CO[CH]C(C)(C)SC + [H]	93.8
C-H	[CH2]SC(C)(C)COC + [H]	93.4
C-O	C[O] + [CH2]C(C)(C)SC	84.8
C-O	[CH3] + CSC(C)(C)C[O]	83.0
C-C	COC[C](C)SC + [CH3]	82.5
C-C	[CH2]OC + CS[C](C)C	79.6
C-S	COCC(C)(C)[S] + [CH3]	73.2
C-S	COC[C](C)C + C[S]	71.4

### FC(F)c1cnsc1

bond	radicals formed	enthalpy of homolysis (kcal/mol)
C-H	FC(F)c1[c]snc1 + [H]	117.7
C-H	FC(F)c1[c]nsc1 + [H]	111.4
C-F	[F] + F[CH]c1cnsc1	108.6
C-C	F[CH]F + [c]1cnsc1	108.3
C-H	F[C](F)c1cnsc1 + [H]	95.4

### COOCCCN

bond	radicals formed	enthalpy of homolysis (kcal/mol)
N-H	COOCCC[NH] + [H]	100.1
C-H	COOC[CH]CN + [H]	99.7
C-H	COOCC[CH]N + [H]	92.2
C-N	[CH2]CCOOC + [NH2]	85.4
C-C	[CH2]COOC + [CH2]N	83.4
C-O	CO[O] + [CH2]CCN	69.1
C-O	[CH3] + NCCCO[O]	65.8
O-O	C[O] + NCCC[O]	37.7

### C=C(OC)C1CO1

bond	radicals formed	enthalpy of homolysis (kcal/mol)
C-H	[CH]=C(OC)C1CO1 + [H]	113.9
C-C	C=[C]OC + [CH]1CO1	107.5
C-H	C=C(OC)C1[CH]O1 + [H]	104.1
C-O	C=[C]C1CO1 + C[O]	100.7
C-H	C=C(OC)[C]1CO1 + [H]	99.5
C-H	[CH2]OC(=C)C1CO1 + [H]	98.6
C-O	C=C([O])C1CO1 + [CH3]	62.6